# Computed isomers (isolated molecules, 298.15 K)

## C7H9BrS (±0.008 eV)

isomer,ΔH relative to the lowest isomer listed (eV)
C=CC(C=C)S/C=C\Br,0.000
C=CC(C=C)S/C=C/Br,0.044

## C10H11N7O3 (±0.013 eV)

isomer,ΔH relative to the lowest isomer listed (eV)
O=CNNc1cccc(NC/C(=N\O)c2nnno2)c1,0.000
O=CNNc1cccc(NC/C(=N/O)c2nnno2)c1,0.341

## C11H17N5O4S (±0.013 eV)

isomer,ΔH relative to the lowest isomer listed (eV)
CCOc1nnc(C(=O)O[C@H]2CN[C@H](C(N)=O)[C@H]2NC)s1,0.000
CCOc1nnc(C(=O)O[C@H]2CN[C@@H](C(N)=O)[C@@H]2NC)s1,0.057
CCOc1nnc(C(=O)O[C@H]2CN[C@H](C(N)=O)[C@@H]2NC)s1,0.080
CCOc1nnc(C(=O)O[C@H]2CN[C@@H](C(N)=O)[C@H]2NC)s1,0.099

## C10H12BrClN2O3 (±0.012 eV)

isomer,ΔH relative to the lowest isomer listed (eV)
O=[N+]([O-])[C@H]1CC[C@]2(C#CBr)C[C@H](Cl)[C@H](O)N[C@H]12,0.000
O=[N+]([O-])[C@H]1CC[C@]2(C#CBr)C[C@@H](Cl)[C@H](O)N[C@H]12,0.137
O=[N+]([O-])[C@H]1CC[C@]2(C#CBr)C[C@H](Cl)[C@@H](O)N[C@@H]12,0.270
O=[N+]([O-])[C@H]1CC[C@]2(C#CBr)C[C@@H](Cl)[C@H](O)N[C@@H]12,0.394

## C13H18F6N2O (±0.014 eV)

isomer,ΔH relative to the lowest isomer listed (eV)
C[C@]12CCO[C@]13N[C@H](C(F)(F)F)NC[C@H]3[C@H](C(F)(F)F)CC2,0.000
C[C@]12CCO[C@]13N[C@H](C(F)(F)F)NC[C@H]3[C@@H](C(F)(F)F)CC2,0.291
C[C@]12CCO[C@]13N[C@@H](C(F)(F)F)NC[C@@H]3[C@H](C(F)(F)F)CC2,0.291
C[C@]12CCO[C@]13N[C@@H](C(F)(F)F)NC[C@H]3[C@@H](C(F)(F)F)CC2,0.439

## C6H9ClO (±0.008 eV)

isomer,ΔH relative to the lowest isomer listed (eV)
C=CCC/C(O)=C/Cl,0.000
C=CCC/C(O)=C\Cl,0.195

## C11H10O3 (±0.01 eV)

isomer,ΔH relative to the lowest isomer listed (eV)
CC#C[C@H](O)/C=C/C(=O)c1ccco1,0.000
CC#C[C@H](O)/C=C\C(=O)c1ccco1,0.023

## C15H20N2O4S3 (±0.04 eV)

isomer,ΔH relative to the lowest isomer listed (eV)
CCO[C@H]1[C@H]2C[C@H](OC(=O)[C@H]3CCc4scnc4O3)N[C@H]2S[C@H]1S,0.000
ONc1cc(O[C@H]2CC[C@@H]3OCOC[C@@H]3CSC2)nc2c1SCS2,1.943